Calculated positions (Å) and forces (kJ/mol/Å, ±0.9), a distorted molecule. Atoms in the order of the SMILES, hydrogens last

O=[N+]([O-])C1=CCC[C@@H]1C(F)(F)F

Energy above the relaxed shape: 24.6 kJ/mol

atom x y z Fx Fy Fz
O1 -0.150 -2.732 1.060 232.4 -151.9 86.8
N2 -0.976 -2.029 0.591 -283.3 105.5 -22.0
O3 -2.142 -2.359 0.398 -32.7 -18.5 -31.3
C4 -0.676 -0.648 0.357 166.4 -16.3 -48.6
C5 -1.561 0.301 0.119 34.6 80.7 -19.7
C6 -0.848 1.634 -0.080 -56.3 -1.1 79.4
C7 0.577 1.343 0.457 6.4 -71.0 -46.2
C8 0.784 -0.223 0.296 -122.5 130.8 191.4
C9 1.459 -0.583 -0.977 30.6 65.6 -29.0
F10 0.888 0.032 -2.044 12.1 -41.0 37.7
F11 2.727 -0.178 -0.934 41.7 23.8 -13.4
F12 1.480 -1.877 -1.191 -25.2 -70.1 -38.8
H13 -2.617 0.138 0.081 -31.2 0.3 -4.8
H14 -1.369 2.425 0.505 42.6 -40.7 -42.3
H15 -0.862 1.935 -1.135 4.2 -13.0 22.5
H16 0.675 1.599 1.517 -16.0 -9.2 -25.5
H17 1.336 1.876 -0.094 21.4 24.3 -7.5
H18 1.358 -0.606 1.170 -24.9 1.8 -88.8